## Conformers, computed (gas phase, atoms numbered as in the SMILES, hydrogens last, machine-learned potential, ±0.004 eV)

### NCC/C=C/C(=O)CC(F)(F)F

conformer,shape,ΔE (eV)
1,H13-N1-C2-C3 178°; N1-C2-C3-C4 66°; C2-C3-C4-C5 -109°; C4-C5-C6-O7 3°; C5-C6-C8-C9 75°,0.000
2,H13-N1-C2-C3 59°; N1-C2-C3-C4 -63°; C2-C3-C4-C5 115°; C4-C5-C6-O7 -175°; C5-C6-C8-C9 85°,0.001
3,H13-N1-C2-C3 75°; N1-C2-C3-C4 64°; C2-C3-C4-C5 129°; C4-C5-C6-O7 -178°; C5-C6-C8-C9 89°,0.003
4,H13-N1-C2-C3 -178°; N1-C2-C3-C4 -64°; C2-C3-C4-C5 117°; C4-C5-C6-O7 5°; C5-C6-C8-C9 76°,0.004
5,H13-N1-C2-C3 -171°; N1-C2-C3-C4 63°; C2-C3-C4-C5 125°; C4-C5-C6-O7 179°; C5-C6-C8-C9 -180°,0.009

### NCC/C=C\C(=O)CC(F)(F)F

conformer,shape,ΔE (eV)
1,H13-N1-C2-C3 -52°; N1-C2-C3-C4 -58°; C2-C3-C4-C5 104°; C4-C5-C6-O7 -17°; C5-C6-C8-C9 -70°,0.000
2,H13-N1-C2-C3 -69°; N1-C2-C3-C4 178°; C2-C3-C4-C5 -86°; C4-C5-C6-O7 13°; C5-C6-C8-C9 -80°,0.008
3,H13-N1-C2-C3 171°; N1-C2-C3-C4 -61°; C2-C3-C4-C5 -92°; C4-C5-C6-O7 19°; C5-C6-C8-C9 69°,0.013
4,H13-N1-C2-C3 -169°; N1-C2-C3-C4 -58°; C2-C3-C4-C5 -92°; C4-C5-C6-O7 18°; C5-C6-C8-C9 70°,0.025

### NCC/C=C/C(=O)CCN

conformer,shape,ΔE (eV)
1,H11-N1-C2-C3 54°; N1-C2-C3-C4 -65°; C2-C3-C4-C5 113°; C4-C5-C6-O7 -179°; C5-C6-C8-C9 -177°,0.000
2,H11-N1-C2-C3 175°; N1-C2-C3-C4 180°; C2-C3-C4-C5 120°; C4-C5-C6-O7 -179°; C5-C6-C8-C9 -178°,0.026
3,H11-N1-C2-C3 -61°; N1-C2-C3-C4 -57°; C2-C3-C4-C5 131°; C4-C5-C6-O7 180°; C5-C6-C8-C9 -179°,0.027
4,H11-N1-C2-C3 68°; N1-C2-C3-C4 177°; C2-C3-C4-C5 123°; C4-C5-C6-O7 1°; C5-C6-C8-C9 -176°,0.032
5,H11-N1-C2-C3 56°; N1-C2-C3-C4 -64°; C2-C3-C4-C5 113°; C4-C5-C6-O7 179°; C5-C6-C8-C9 -179°,0.071

### NCC/C=C/C(=O)CF

conformer,shape,ΔE (eV)
1,H10-N1-C2-C3 63°; N1-C2-C3-C4 -66°; C2-C3-C4-C5 118°; C4-C5-C6-O7 5°; C5-C6-C8-F9 1°,0.000
2,H10-N1-C2-C3 -56°; N1-C2-C3-C4 65°; C2-C3-C4-C5 -114°; C4-C5-C6-O7 -3°; C5-C6-C8-F9 0°,0.007
3,H10-N1-C2-C3 176°; N1-C2-C3-C4 -177°; C2-C3-C4-C5 -119°; C4-C5-C6-O7 0°; C5-C6-C8-F9 2°,0.027
4,H10-N1-C2-C3 66°; N1-C2-C3-C4 178°; C2-C3-C4-C5 -2°; C4-C5-C6-O7 -1°; C5-C6-C8-F9 0°,0.032
5,H10-N1-C2-C3 177°; N1-C2-C3-C4 71°; C2-C3-C4-C5 10°; C4-C5-C6-O7 -1°; C5-C6-C8-F9 -3°,0.034

### NCC/C=C/C(=O)CO

conformer,shape,ΔE (eV)
1,H10-N1-C2-C3 65°; N1-C2-C3-C4 -66°; C2-C3-C4-C5 115°; C4-C5-C6-O7 3°; C5-C6-C8-O9 -180°; hydrogen bond O9-H···O7 2.01 Å,0.000
2,H10-N1-C2-C3 -170°; N1-C2-C3-C4 63°; C2-C3-C4-C5 125°; C4-C5-C6-O7 179°; C5-C6-C8-O9 180°; hydrogen bond O9-H···O7 1.98 Å,0.008
3,H10-N1-C2-C3 58°; N1-C2-C3-C4 -65°; C2-C3-C4-C5 115°; C4-C5-C6-O7 3°; C5-C6-C8-O9 -180°; hydrogen bond O9-H···O7 2.02 Å,0.019
4,H10-N1-C2-C3 57°; N1-C2-C3-C4 -66°; C2-C3-C4-C5 112°; C4-C5-C6-O7 -179°; C5-C6-C8-O9 -179°; hydrogen bond O9-H···O7 1.98 Å,0.022
5,H10-N1-C2-C3 -67°; N1-C2-C3-C4 180°; C2-C3-C4-C5 119°; C4-C5-C6-O7 179°; C5-C6-C8-O9 180°; hydrogen bond O9-H···O7 1.98 Å,0.042

### NCC/C=C\C(=O)CO

conformer,shape,ΔE (eV)
1,H10-N1-C2-C3 64°; N1-C2-C3-C4 -64°; C2-C3-C4-C5 101°; C4-C5-C6-O7 -16°; C5-C6-C8-O9 -179°; hydrogen bond O9-H···O7 2.01 Å,0.000
2,H10-N1-C2-C3 -58°; N1-C2-C3-C4 -179°; C2-C3-C4-C5 87°; C4-C5-C6-O7 -12°; C5-C6-C8-O9 -180°; hydrogen bond O9-H···O7 2.01 Å,0.018
3,H10-N1-C2-C3 168°; N1-C2-C3-C4 59°; C2-C3-C4-C5 89°; C4-C5-C6-O7 -13°; C5-C6-C8-O9 180°; hydrogen bond O9-H···O7 2.00 Å,0.033
4,H10-N1-C2-C3 172°; N1-C2-C3-C4 176°; C2-C3-C4-C5 90°; C4-C5-C6-O7 -15°; C5-C6-C8-O9 179°; hydrogen bond O9-H···O7 2.01 Å,0.059